**Calculated reaction energies (gas phase, 298.15 K, ±3 kJ/mol)**

| reaction | type | reaction enthalpy (kJ/mol) | ΔG (kJ/mol) | log10 K |
| --- | --- | --- | --- | --- |
| CN(C)C=CCC(=O)OCCl + Cl = COC(=O)CC=CN(C)C + ClCl | reverse of the chlorination of a saturated carbon | 119.8 | 116.4 | -20.4 |
| CN(C)C=CCC(=O)O + CO = COC(=O)CC=CN(C)C + O | reverse of the hydrolysis of the C(=O)-O bond | -19.7 | -14.1 | 2.5 |
| COC(=O)CC(Cl)CN(C)C = COC(=O)CC=CN(C)C + Cl | reverse of the addition of hydrogen chloride to the C=C bond | 51.3 | 2.5 | -0.4 |
| COC(=O)CCC(Cl)N(C)C = COC(=O)CC=CN(C)C + Cl | reverse of the addition of hydrogen chloride to the C=C bond | 74.1 | 26.5 | -4.6 |
| COC(N)C(=O)NC(Cl)C(F)(F)F + Cl = COC(N)C(=O)NCC(F)(F)F + ClCl | reverse of the chlorination of a saturated carbon | 108.7 | 105.5 | -18.5 |
| CCNC(=O)C(N)OC + FC(F)F = COC(N)C(=O)NCC(F)(F)F + C | reverse of the exchange of groups with methane | -30.1 | -21.6 | 3.8 |
| COC(C)N + O=CNCC(F)(F)F = COC(N)C(=O)NCC(F)(F)F + C | reverse of the exchange of groups with methane | -34.0 | -24.1 | 4.2 |
| COC(N)C(=O)O + NCC(F)(F)F = COC(N)C(=O)NCC(F)(F)F + O | reverse of the hydrolysis of the C(=O)-N bond | -30.4 | -24.1 | 4.2 |
| CC(=O)NCC(=O)O + OCc1ccccc1 = CC(=O)NCC(=O)OCc1ccccc1 + O | reverse of the hydrolysis of the C(=O)-O bond | -19.4 | -8.9 | 1.6 |
| CC(=O)O + NCC(=O)OCc1ccccc1 = CC(=O)NCC(=O)OCc1ccccc1 + O | reverse of the hydrolysis of the C(=O)-N bond | -23.1 | -15.5 | 2.7 |
| O=C(CCl)NCC(=O)OCc1ccccc1 + Cl = CC(=O)NCC(=O)OCc1ccccc1 + ClCl | reverse of the chlorination of a saturated carbon | 111.0 | 105.4 | -18.5 |
| CC(=O)NCC(=O)OCc1ccc(Cl)cc1 + Cl = CC(=O)NCC(=O)OCc1ccccc1 + ClCl | reverse of the chlorination of the aromatic ring | 122.4 | 119.4 | -20.9 |
| C#CC1CCC1c1ccnc(Cl)c1 + Cl = C#CC1CCC1c1ccncc1 + ClCl | reverse of the chlorination of the aromatic ring | 130.1 | 127.4 | -22.3 |
| C#CC1CCC1c1ccncc1Cl + Cl = C#CC1CCC1c1ccncc1 + ClCl | reverse of the chlorination of the aromatic ring | 121.1 | 117.7 | -20.6 |
| C#CC1CCC1c1ccncc1[N+](=O)[O-] + O = C#CC1CCC1c1ccncc1 + O[N+](=O)[O-] | reverse of the nitration of the aromatic ring with nitric acid | 112.7 | 105.0 | -18.4 |
| C#CC(CC)Cc1ccncc1 = C#CC1CCC1c1ccncc1 + [H][H] | reverse of the opening of the four-membered ring with hydrogen | 135.9 | 105.8 | -18.5 |
| C#CC12CCOCC(NC(C)=O)CC1CC(Cl)SCC2 + Cl = C#CC12CCOCC(NC(C)=O)CC1CCSCC2 + ClCl | reverse of the chlorination of a saturated carbon | 129.3 | 125.4 | -22.0 |
| C#CC12CCOCC(N)CC1CCSCC2 + CC(=O)O = C#CC12CCOCC(NC(C)=O)CC1CCSCC2 + O | reverse of the hydrolysis of the C(=O)-N bond | -29.6 | -25.1 | 4.4 |
| C#CC12CCOCC(NC(C)=O)CC1CCS(=O)CC2 + O = C#CC12CCOCC(NC(C)=O)CC1CCSCC2 + OO | reverse of the oxidation of the sulfur atom with hydrogen peroxide | 212.7 | 206.5 | -36.2 |
| C#CC12CCOCC(NC=O)CC1CCSCC2 + CC = C#CC12CCOCC(NC(C)=O)CC1CCSCC2 + C | reverse of the exchange of groups with methane | -54.8 | -52.9 | 9.3 |
| C#CN(C(=O)c1c[nH]c(O)c1Cl)c1n[nH]nc1Br + Cl = C#CN(C(=O)c1c[nH]c(O)c1)c1n[nH]nc1Br + ClCl | reverse of the chlorination of the aromatic ring | 106.4 | 103.0 | -18.0 |
| C#CN(C(=O)c1c[nH]c(O)c1[N+](=O)[O-])c1n[nH]nc1Br + O = C#CN(C(=O)c1c[nH]c(O)c1)c1n[nH]nc1Br + O[N+](=O)[O-] | reverse of the nitration of the aromatic ring with nitric acid | 140.2 | 129.0 | -22.6 |
| C#CN(C=O)c1n[nH]nc1Br + Cc1c[nH]c(O)c1 = C#CN(C(=O)c1c[nH]c(O)c1)c1n[nH]nc1Br + C | reverse of the exchange of groups with methane | -44.3 | -29.8 | 5.2 |
| C#CNc1n[nH]nc1Br + O=C(O)c1c[nH]c(O)c1 = C#CN(C(=O)c1c[nH]c(O)c1)c1n[nH]nc1Br + O | reverse of the hydrolysis of the C(=O)-N bond | 18.2 | 31.5 | -5.5 |
| CC(C)(C)c1[nH]nc(N)c1Cl + Cl = CC(C)(C)c1cc(N)n[nH]1 + ClCl | reverse of the chlorination of the aromatic ring | 115.9 | 112.7 | -19.7 |
| CC(C)(C)c1[nH]nc(N)c1[N+](=O)[O-] + O = CC(C)(C)c1cc(N)n[nH]1 + O[N+](=O)[O-] | reverse of the nitration of the aromatic ring with nitric acid | 133.4 | 122.4 | -21.4 |
| CC(C)C + Cc1cc(N)n[nH]1 = CC(C)(C)c1cc(N)n[nH]1 + C | reverse of the exchange of groups with methane | -17.2 | -6.5 | 1.1 |
| CC(C)(CCl)c1cc(N)n[nH]1 + Cl = CC(C)(C)c1cc(N)n[nH]1 + ClCl | reverse of the chlorination of a saturated carbon | 119.9 | 116.2 | -20.4 |
| CC(=O)O + NCNS(=O)(=O)CO = CC(=O)OCS(=O)(=O)NCN + O | reverse of the hydrolysis of the C(=O)-O bond | -0.2 | 5.8 | -1.0 |
| NCNS(=O)(=O)COC(=O)CCl + Cl = CC(=O)OCS(=O)(=O)NCN + ClCl | reverse of the chlorination of a saturated carbon | 81.5 | 80.0 | -14.0 |
| CC(=O)OCS(=O)(=O)NC(N)Cl + Cl = CC(=O)OCS(=O)(=O)NCN + ClCl | reverse of the chlorination of a saturated carbon | 128.7 | 126.5 | -22.2 |
| CC + NCNS(=O)(=O)COC=O = CC(=O)OCS(=O)(=O)NCN + C | reverse of the exchange of groups with methane | -46.1 | -42.8 | 7.5 |
| FC(F)(F)OC1OC1Cl + Cl = FC(F)(F)OC1CO1 + ClCl | reverse of the chlorination of a saturated carbon | 119.9 | 118.0 | -20.7 |
| OCC(O)OC(F)(F)F = FC(F)(F)OC1CO1 + O | reverse of the opening of the epoxide with water | 114.2 | 68.6 | -12.0 |
| FC(F)(F)OC1(Cl)CO1 + Cl = FC(F)(F)OC1CO1 + ClCl | reverse of the chlorination of a saturated carbon | 106.7 | 102.1 | -17.9 |
| O=[N+]([O-])c1ccc(-c2ccn[nH]2)cc1 + O = c1ccc(-c2ccn[nH]2)cc1 + O[N+](=O)[O-] | reverse of the nitration of the aromatic ring with nitric acid | 125.4 | 119.9 | -21.0 |
| Clc1cccc(-c2ccn[nH]2)c1 + Cl = c1ccc(-c2ccn[nH]2)cc1 + ClCl | reverse of the chlorination of the aromatic ring | 121.7 | 119.5 | -20.9 |
| O=[N+]([O-])c1cccc(-c2ccn[nH]2)c1 + O = c1ccc(-c2ccn[nH]2)cc1 + O[N+](=O)[O-] | reverse of the nitration of the aromatic ring with nitric acid | 124.7 | 118.6 | -20.8 |
| Clc1ccccc1-c1ccn[nH]1 + Cl = c1ccc(-c2ccn[nH]2)cc1 + ClCl | reverse of the chlorination of the aromatic ring | 117.8 | 114.5 | -20.1 |